Distorted molecules, computed positions (Å), displacements from the relaxed shape (Å), forces (meV/Å, ±9) and work on the way back, half of force times distance (meV). Atoms in the order of the SMILES, hydrogens last

## COC[C@H]1C=C([Si](C)(C)C)C1

29
positions, displacements, forces, work
C 0.429 -1.299 4.615 -0.018 0.021 -0.028 511 -1986 752 36
O 0.365 -0.292 3.703 -0.036 -0.022 -0.004 825 408 -2212 15
C 1.009 -0.696 2.449 -0.023 -0.071 -0.048 3481 4376 2825 263
C 0.912 0.521 1.526 0.001 -0.005 -0.007 -110 -795 443 0
C 1.403 0.280 0.133 0.041 0.031 0.017 -3869 338 -2358 94
C 0.064 0.458 -0.458 -0.083 0.037 -0.012 4438 -632 3204 215
Si -0.533 0.382 -2.155 -0.045 0.033 0.035 563 -1031 -1802 61
C 0.922 -0.080 -3.350 -0.005 0.010 -0.025 117 -997 3029 43
C -1.190 2.034 -2.680 0.007 0.017 -0.030 -465 125 1579 24
C -1.863 -0.947 -2.259 -0.028 -0.005 0.035 -720 59 -44 -9
C -0.508 0.680 0.979 -0.007 -0.055 0.072 832 3971 -2493 202
H -0.026 -0.986 5.525 0.021 -0.012 -0.021 -413 445 684 14
H 1.475 -1.605 4.877 -0.006 -0.012 -0.003 -592 161 -382 -1
H -0.135 -2.192 4.278 -0.064 0.016 0.011 355 140 70 10
H 2.141 -0.952 2.642 0.052 -0.089 -0.038 -1925 386 -121 65
H 0.571 -1.501 2.049 0.014 0.018 -0.020 -1891 -3089 -1495 26
H 1.279 1.454 1.945 -0.052 0.027 -0.040 211 -227 501 19
H 2.371 0.032 -0.310 0.039 0.029 -0.011 -294 175 232 4
H 1.402 -1.068 -3.125 0.060 -0.001 -0.049 -629 689 -86 17
H 1.704 0.635 -3.205 -0.026 -0.010 0.049 547 650 -19 11
H 0.644 -0.078 -4.344 0.047 0.045 0.021 -711 48 -2107 38
H -2.060 2.264 -1.979 -0.046 -0.028 0.003 1116 160 -1072 30
H -1.503 1.989 -3.695 0.086 -0.016 -0.027 -592 22 -810 15
H -0.383 2.776 -2.632 0.055 -0.021 -0.043 -395 7 296 17
H -2.349 -0.901 -3.277 -0.079 0.077 0.018 627 -384 912 31
H -2.696 -0.634 -1.547 -0.057 0.090 0.043 1013 -834 -579 79
H -1.416 -1.979 -2.039 0.030 -0.045 0.022 -976 1444 -258 50
H -0.980 1.735 1.046 -0.078 -0.008 0.039 811 -1570 238 21
H -1.219 0.002 1.239 0.031 -0.018 -0.012 -1868 -2059 1074 17

Sum of the work: 1406 meV. Energy above the relaxed shape: 1426 meV

## FC(F)(F)O/C=C\c1ccccc1

20
positions, displacements, forces, work
F -3.386 2.187 -1.097 0.000 0.000 0.000 255 624 -952 0
C -3.385 1.004 -0.518 0.000 0.000 0.000 2964 -803 -7294 0
F -3.821 1.112 0.566 0.058 -0.016 -0.147 -3913 1019 9939 852
F -4.209 0.199 -1.189 0.000 0.000 0.000 -237 -556 -1076 0
O -2.117 0.547 -0.512 0.000 0.000 0.000 946 -424 -528 0
C -1.937 -0.709 0.049 0.000 0.000 0.000 -36 229 -128 0
C -0.728 -1.188 0.341 0.000 0.000 0.000 8 -59 39 0
C 0.594 -0.577 0.206 0.000 0.000 0.000 17 -11 19 0
C 0.827 0.687 -0.351 0.000 0.000 0.000 -47 32 -16 0
C 2.117 1.195 -0.424 0.000 0.000 0.000 35 -3 -1 0
C 3.198 0.459 0.052 0.000 0.000 0.000 -6 0 -7 0
C 2.980 -0.798 0.603 0.000 0.000 0.000 10 21 3 0
C 1.691 -1.307 0.678 0.000 0.000 0.000 -17 -6 -13 0
H -2.841 -1.277 0.205 0.000 0.000 0.000 -3 -36 1 0
H -0.744 -2.189 0.751 0.000 0.000 0.000 11 6 3 0
H 0.004 1.273 -0.728 0.000 0.000 0.000 6 -17 4 0
H 2.279 2.172 -0.857 0.000 0.000 0.000 -3 -10 4 0
H 4.199 0.862 -0.008 0.000 0.000 0.000 8 2 0 0
H 3.811 -1.380 0.976 0.000 0.000 0.000 2 -6 0 0
H 1.525 -2.286 1.109 0.000 0.000 0.000 1 -3 4 0

Sum of the work: 852 meV. Energy above the relaxed shape: 717 meV

## CO[C@H]1NC(=O)[C@H]1Br

14
positions, displacements, forces, work
C 0.286 1.853 -1.088 0.005 0.017 0.007 1024 -1304 -1876 15
O 0.894 0.822 -0.343 0.013 0.007 -0.031 -92 -623 869 16
C 0.128 -0.351 -0.305 -0.022 0.009 0.033 615 594 -3278 58
N 0.843 -1.444 0.254 -0.025 0.004 -0.021 1960 -1045 -470 22
C -0.019 -1.664 1.264 -0.013 -0.001 -0.046 -15 -1085 2952 67
O -0.029 -2.398 2.236 -0.006 0.034 0.010 6 615 -1430 -3
C -0.927 -0.568 0.761 0.015 0.000 -0.005 -1164 540 389 10
Br -1.272 0.917 1.934 -0.015 0.023 -0.024 69 -251 -21 3
H -0.664 2.085 -0.723 0.046 -0.008 -0.006 -1556 430 604 39
H 0.938 2.700 -0.992 0.009 -0.003 0.030 203 352 -216 3
H 0.191 1.496 -2.168 -0.014 -0.029 -0.029 131 724 1103 27
H -0.194 -0.567 -1.377 0.013 -0.002 -0.024 -25 293 1147 14
H 1.716 -1.932 -0.023 -0.017 -0.035 -0.046 -1087 671 307 10
H -1.882 -0.942 0.412 0.020 -0.009 -0.005 -71 90 -80 1

Sum of the work: 282 meV. Energy above the relaxed shape: 281 meV

## CN(Cc1ccc([N+](=O)[O-])cc1)N=O

23
positions, displacements, forces, work
C -0.894 -2.737 0.256 -0.008 0.008 0.015 -2328 68 52 -10
N -0.289 -2.064 1.389 0.025 -0.014 0.013 -3950 2621 -3089 88
C -0.617 -0.679 1.702 0.030 0.004 0.002 -2581 -418 1581 38
C -0.265 0.296 0.632 -0.044 0.010 0.009 6644 -5046 2468 160
C 1.144 0.201 0.166 0.072 -0.021 0.066 -4070 2427 -1538 223
C 1.433 1.052 -0.856 -0.049 -0.063 0.021 2008 2221 -2118 141
C 0.518 2.099 -1.387 -0.060 0.030 -0.066 1802 -4813 3532 243
N 0.979 2.955 -2.370 -0.024 -0.063 -0.010 3827 817 -1444 64
O 0.263 3.786 -2.793 0.082 -0.047 -0.043 -3576 2338 -944 181
O 2.166 2.943 -2.766 0.015 0.011 0.002 -326 -1429 1008 9
C -0.685 2.121 -0.781 0.026 -0.037 0.044 -1810 2573 -1901 113
C -1.044 1.203 0.217 0.060 -0.050 0.063 -4001 4424 -2223 301
N 0.617 -2.587 2.015 -0.038 0.024 -0.073 4182 -1978 3455 229
O 0.919 -3.749 1.716 -0.035 -0.008 -0.009 -104 -99 -330 -4
H -1.730 -2.080 -0.201 -0.098 0.016 0.009 1623 -1060 782 84
H -0.116 -2.980 -0.426 -0.004 0.004 0.060 468 -76 -856 27
H -1.317 -3.710 0.600 0.025 -0.032 0.033 196 769 -226 14
H -0.167 -0.514 2.712 -0.034 -0.047 0.076 -71 227 -1019 43
H -1.764 -0.624 1.863 -0.043 -0.026 -0.009 1687 -168 -168 33
H 1.803 -0.526 0.461 0.044 0.008 0.001 1353 -1545 931 -24
H 2.459 1.136 -1.338 -0.017 0.051 -0.044 -1336 -541 805 20
H -1.400 2.899 -1.196 -0.021 -0.015 0.008 654 -1101 943 -5
H -2.050 1.317 0.574 0.058 0.015 0.022 -290 -214 301 7

Sum of the work: 1976 meV. Energy above the relaxed shape: 1909 meV

## OCCSCO

14
positions, displacements, forces, work
O 0.090 0.573 1.750 0.136 0.122 0.017 -9734 525 2529 608
C -1.203 0.857 0.623 -0.163 -0.048 -0.222 5389 2416 6679 1239
C -1.337 -0.211 -0.253 0.032 -0.116 -0.001 -1375 9339 -5628 561
S -0.192 -0.368 -1.465 -0.015 -0.148 0.145 -928 1618 -5242 493
C 1.293 -0.878 -0.788 0.039 0.082 0.026 -7562 -3851 6491 221
O 1.913 -0.056 -0.019 -0.135 0.003 0.039 4510 4866 -262 302
H 0.887 0.521 1.437 0.093 0.108 0.180 6547 -293 -3715 46
H -0.833 1.818 0.434 -0.060 -0.049 0.037 139 1188 -1795 66
H -1.915 1.030 1.402 0.022 -0.023 -0.046 -837 -672 203 6
H -1.391 -0.932 0.256 0.128 0.152 0.077 -1611 -10742 6807 657
H -2.299 0.247 -0.534 -0.006 0.047 0.217 -452 -1601 -1652 216
H 1.647 -1.298 -1.557 -0.191 0.112 0.061 4053 -3146 -5569 733
H 0.721 -1.827 -0.127 -0.213 -0.092 -0.005 2611 2129 -1119 373
H 2.247 0.689 -0.670 -0.039 0.016 -0.035 -749 -1777 2274 39

Sum of the work: 5561 meV. Energy above the relaxed shape: 5763 meV

## N#C/C=C/c1cccc([SiH3])c1

20
positions, displacements, forces, work
N -4.516 3.149 0.789 0.000 0.000 0.000 9 -3 -5 0
C -3.641 2.571 0.295 0.000 0.000 0.000 -3 2 7 0
C -2.573 1.864 -0.334 0.000 0.000 0.000 4 1 -36 0
C -1.665 1.188 0.387 0.000 0.000 0.000 -17 6 106 0
C -0.538 0.425 -0.145 0.000 0.000 0.000 461 -401 694 0
C -0.246 0.347 -1.511 0.000 0.000 0.000 418 -249 -581 0
C 0.839 -0.393 -1.954 0.000 0.000 0.000 -703 500 2 0
C 1.647 -1.070 -1.043 0.000 0.000 0.000 1483 -879 -1693 0
C 1.492 -1.089 0.286 0.110 -0.076 -0.043 -4751 3248 2288 434
Si 2.435 -1.943 1.557 0.000 0.000 0.000 993 -775 515 0
C 0.287 -0.256 0.754 0.000 0.000 0.000 1957 -1357 -961 0
H -2.545 1.905 -1.413 0.000 0.000 0.000 0 -1 0 0
H -1.766 1.194 1.466 0.000 0.000 0.000 3 -4 -24 0
H -0.860 0.868 -2.233 0.000 0.000 0.000 5 -2 -4 0
H 1.058 -0.444 -3.012 0.000 0.000 0.000 16 -15 51 0
H 2.493 -1.638 -1.409 0.000 0.000 0.000 37 19 -434 0
H 3.836 -1.955 1.096 0.000 0.000 0.000 92 -81 132 0
H 1.972 -3.338 1.694 0.000 0.000 0.000 -11 -15 55 0
H 2.338 -1.279 2.871 0.000 0.000 0.000 -84 69 -97 0
H 0.062 -0.185 1.813 0.000 0.000 0.000 92 -63 -20 0

Sum of the work: 434 meV. Energy above the relaxed shape: 469 meV